Electron affinities of radicals, calculated (gas phase, 298.15 K, ±0.5 kcal/mol)

radical: anion; electron affinity (kcal/mol)
O=S1(=O)[CH]CC=C1c1ccc(F)cc1: O=S1(=O)[CH-]CC=C1c1ccc(F)cc1; 47.1
O=S1(=O)[CH]CC=C1S: O=S1(=O)[CH-]CC=C1S; 47.5
O=S1(=O)[CH]CC=C1c1ccc(Cl)cc1: O=S1(=O)[CH-]CC=C1c1ccc(Cl)cc1; 48.1
O=S1(=O)CCC=C1[S]: O=S1(=O)CCC=C1[S-]; 67.3